Conformers (calculated, isolated molecules, atoms numbered as in the SMILES, hydrogens last, ±0.4 kJ/mol)

CC(=O)C[C@H](O)/C=C\CO:

{"conformer": "1", "shape": "C1-C2-C4-C5 -163°; C2-C4-C5-O6 -171°; C4-C5-O6-H17 179°; C4-C5-C7-C8 -112°; C7-C8-C9-O10 0°; hydrogen bond O10-H···O3 1.89 Å", "energy_above_the_lowest_kj_per_mol": 0.00}
{"conformer": "2", "shape": "C1-C2-C4-C5 -173°; C2-C4-C5-O6 -62°; C4-C5-O6-H17 63°; C4-C5-C7-C8 -96°; C7-C8-C9-O10 -127°; hydrogen bond O6-H···O3 2.08 Å", "energy_above_the_lowest_kj_per_mol": 5.65}
{"conformer": "3", "shape": "C1-C2-C4-C5 -169°; C2-C4-C5-O6 -62°; C4-C5-O6-H17 61°; C4-C5-C7-C8 -83°; C7-C8-C9-O10 83°; hydrogen bond O6-H···O3 2.05 Å", "energy_above_the_lowest_kj_per_mol": 6.12}
{"conformer": "4", "shape": "C1-C2-C4-C5 -170°; C2-C4-C5-O6 -62°; C4-C5-O6-H17 61°; C4-C5-C7-C8 -96°; C7-C8-C9-O10 67°; hydrogen bond O6-H···O3 2.06 Å", "energy_above_the_lowest_kj_per_mol": 7.10}

CC(=O)C[C@H](O)/C=C/F:

{"conformer": "1", "shape": "C1-C2-C4-C5 -175°; C2-C4-C5-O6 -62°; C4-C5-O6-H16 64°; C4-C5-C7-C8 122°; hydrogen bond O6-H···O3 2.08 Å", "energy_above_the_lowest_kj_per_mol": 0.00}
{"conformer": "2", "shape": "C1-C2-C4-C5 167°; C2-C4-C5-O6 61°; C4-C5-O6-H16 -60°; C4-C5-C7-C8 -120°; hydrogen bond O6-H···O3 2.06 Å", "energy_above_the_lowest_kj_per_mol": 5.05}
{"conformer": "3", "shape": "C1-C2-C4-C5 153°; C2-C4-C5-O6 60°; C4-C5-O6-H16 -50°; C4-C5-C7-C8 129°; hydrogen bond O6-H···O3 1.95 Å", "energy_above_the_lowest_kj_per_mol": 5.68}
{"conformer": "4", "shape": "C1-C2-C4-C5 125°; C2-C4-C5-O6 64°; C4-C5-O6-H16 -39°; C4-C5-C7-C8 123°; hydrogen bond O6-H···O3 1.94 Å", "energy_above_the_lowest_kj_per_mol": 5.85}
{"conformer": "5", "shape": "C1-C2-C4-C5 -165°; C2-C4-C5-O6 -166°; C4-C5-O6-H16 -176°; C4-C5-C7-C8 -116°", "energy_above_the_lowest_kj_per_mol": 8.57}

CC(=O)C[C@H](O)/C=C\N:

{"conformer": "1", "shape": "C1-C2-C4-C5 -172°; C2-C4-C5-O6 -60°; C4-C5-O6-H16 63°; C4-C5-C7-C8 169°; C7-C8-N9-H19 -27°; hydrogen bond O6-H···O3 2.04 Å; hydrogen bond N9-H···O6 2.11 Å", "energy_above_the_lowest_kj_per_mol": 0.00}
{"conformer": "2", "shape": "C1-C2-C4-C5 -164°; C2-C4-C5-O6 -167°; C4-C5-O6-H16 -172°; C4-C5-C7-C8 -107°; C7-C8-N9-H19 166°; hydrogen bond N9-H···O3 2.09 Å", "energy_above_the_lowest_kj_per_mol": 0.69}
{"conformer": "3", "shape": "C1-C2-C4-C5 162°; C2-C4-C5-O6 61°; C4-C5-O6-H16 -61°; C4-C5-C7-C8 175°; C7-C8-N9-H19 -27°; hydrogen bond O6-H···O3 2.02 Å; hydrogen bond N9-H···O6 2.15 Å", "energy_above_the_lowest_kj_per_mol": 1.90}
{"conformer": "4", "shape": "C1-C2-C4-C5 -175°; C2-C4-C5-O6 -62°; C4-C5-O6-H16 63°; C4-C5-C7-C8 -83°; C7-C8-N9-H19 -153°; hydrogen bond O6-H···O3 2.10 Å", "energy_above_the_lowest_kj_per_mol": 7.13}

CC(=O)C[C@H](O)/C=C/OC(C)=O:

{"conformer": "1", "shape": "C1-C2-C4-C5 -176°; C2-C4-C5-O6 -61°; C4-C5-O6-H19 64°; C4-C5-C7-C8 -5°; C7-C8-O9-C10 178°; hydrogen bond O6-H···O3 2.07 Å", "energy_above_the_lowest_kj_per_mol": 0.00}
{"conformer": "2", "shape": "C1-C2-C4-C5 164°; C2-C4-C5-O6 62°; C4-C5-O6-H19 -59°; C4-C5-C7-C8 -117°; C7-C8-O9-C10 -175°; hydrogen bond O6-H···O3 2.06 Å", "energy_above_the_lowest_kj_per_mol": 0.38}
{"conformer": "3", "shape": "C1-C2-C4-C5 109°; C2-C4-C5-O6 -61°; C4-C5-O6-H19 179°; C4-C5-C7-C8 -123°; C7-C8-O9-C10 179°", "energy_above_the_lowest_kj_per_mol": 3.83}
{"conformer": "4", "shape": "C1-C2-C4-C5 -164°; C2-C4-C5-O6 -168°; C4-C5-O6-H19 -176°; C4-C5-C7-C8 -119°; C7-C8-O9-C10 172°", "energy_above_the_lowest_kj_per_mol": 5.07}
{"conformer": "5", "shape": "C1-C2-C4-C5 -101°; C2-C4-C5-O6 58°; C4-C5-O6-H19 -172°; C4-C5-C7-C8 -128°; C7-C8-O9-C10 178°", "energy_above_the_lowest_kj_per_mol": 5.46}

CC(=O)C[C@H](O)/C=C\OC(C)=O:

{"conformer": "1", "shape": "C1-C2-C4-C5 -173°; C2-C4-C5-O6 -62°; C4-C5-O6-H19 63°; C4-C5-C7-C8 -80°; C7-C8-O9-C10 -176°; hydrogen bond O6-H···O3 2.09 Å", "energy_above_the_lowest_kj_per_mol": 0.00}
{"conformer": "2", "shape": "C1-C2-C4-C5 -171°; C2-C4-C5-O6 -62°; C4-C5-O6-H19 62°; C4-C5-C7-C8 -83°; C7-C8-O9-C10 -177°; hydrogen bond O6-H···O3 2.07 Å", "energy_above_the_lowest_kj_per_mol": 0.18}
{"conformer": "3", "shape": "C1-C2-C4-C5 167°; C2-C4-C5-O6 61°; C4-C5-O6-H19 -59°; C4-C5-C7-C8 -101°; C7-C8-O9-C10 -176°; hydrogen bond O6-H···O3 2.06 Å", "energy_above_the_lowest_kj_per_mol": 3.47}
{"conformer": "4", "shape": "C1-C2-C4-C5 -158°; C2-C4-C5-O6 -169°; C4-C5-O6-H19 -179°; C4-C5-C7-C8 -109°; C7-C8-O9-C10 149°", "energy_above_the_lowest_kj_per_mol": 7.98}
{"conformer": "5", "shape": "C1-C2-C4-C5 155°; C2-C4-C5-O6 66°; C4-C5-O6-H19 -58°; C4-C5-C7-C8 -36°; C7-C8-O9-C10 -179°; hydrogen bond O6-H···O3 2.05 Å", "energy_above_the_lowest_kj_per_mol": 8.08}